Calculated vibrations (isolated molecules, harmonic):

**CS(=O)(=O)[C@@H]1CC[C@@H](/C=C/c2ncn[nH]2)[C@@H]2CCCC[C@@H]2CS1, C16H25N3O2S2**

Harmonic vibrations (cm^-1): 20, 23, 32, 48, 51, 98, 100, 114, 126, 139, 167, 187, 199, 205, 223, 242, 253, 296, 300, 305, 318, 332, 353, 382, 392, 404, 416, 437, 457, 474, 497, 530, 542, 552, 608, 627, 680, 687, 690, 732, 743, 768, 792, 815, 837, 844, 865, 867, 899, 906, 913, 922, 936, 969, 974, 976, 979, 999, 1002, 1036, 1046, 1054, 1066, 1070, 1091, 1097, 1114, 1125, 1131, 1142, 1148, 1162, 1175, 1195, 1203, 1221, 1231, 1258, 1260, 1269, 1288, 1293, 1300, 1300, 1316, 1320, 1321, 1328, 1335, 1350, 1351, 1371, 1372, 1379, 1381, 1384, 1386, 1390, 1402, 1410, 1435, 1458, 1461, 1463, 1490, 1490, 1494, 1498, 1502, 1505, 1509, 1572, 1717, 2984, 3000, 3019, 3021, 3025, 3034, 3035, 3036, 3046, 3056, 3061, 3064, 3068, 3073, 3074, 3080, 3087, 3103, 3110, 3112, 3167, 3176, 3180, 3275, 3681
Zero-point energy: 255.2 kcal/mol
Entropy at 298.15 K (vibrations below 60 cm^-1 counted as 60): 648.7 J/(mol K)
Rotational constants (GHz): 0.301, 0.128, 0.100

**CS(=O)(=O)[C@@H]1CC[C@@H](/C=C/c2ncn[nH]2)[C@H]2CCCC[C@@H]2CS1, C16H25N3O2S2**

Harmonic vibrations (cm^-1): 22, 34, 41, 46, 66, 84, 101, 104, 112, 159, 180, 186, 204, 212, 232, 249, 264, 272, 304, 312, 320, 330, 357, 359, 375, 385, 440, 454, 460, 476, 503, 511, 540, 564, 567, 633, 672, 689, 708, 743, 756, 765, 789, 805, 829, 855, 862, 870, 880, 901, 907, 926, 936, 970, 973, 977, 978, 1006, 1020, 1027, 1053, 1071, 1076, 1086, 1104, 1109, 1115, 1130, 1133, 1143, 1172, 1178, 1200, 1202, 1212, 1223, 1235, 1246, 1266, 1274, 1281, 1290, 1295, 1305, 1313, 1322, 1335, 1341, 1344, 1348, 1355, 1362, 1375, 1376, 1378, 1384, 1393, 1400, 1415, 1423, 1428, 1457, 1467, 1471, 1490, 1492, 1495, 1496, 1497, 1502, 1507, 1586, 1711, 2982, 3009, 3012, 3018, 3022, 3024, 3040, 3044, 3048, 3053, 3063, 3064, 3076, 3078, 3082, 3090, 3103, 3105, 3120, 3154, 3160, 3168, 3183, 3271, 3668
Zero-point energy: 255.6 kcal/mol
Entropy at 298.15 K (vibrations below 60 cm^-1 counted as 60): 647.4 J/(mol K)
Rotational constants (GHz): 0.247, 0.175, 0.114

**CS(=O)(=O)[C@@H]1CC[C@@H](/C=C\c2ncn[nH]2)[C@@H]2CCCC[C@H]2CS1, C16H25N3O2S2**

Harmonic vibrations (cm^-1): 18, 37, 42, 49, 67, 74, 96, 109, 126, 150, 182, 188, 201, 236, 245, 256, 267, 289, 298, 312, 331, 337, 361, 377, 402, 437, 445, 476, 492, 500, 519, 549, 569, 586, 604, 618, 674, 690, 697, 710, 736, 761, 774, 796, 803, 826, 857, 875, 881, 909, 911, 920, 942, 960, 968, 977, 980, 998, 1002, 1016, 1040, 1050, 1068, 1074, 1081, 1104, 1114, 1127, 1137, 1139, 1151, 1174, 1195, 1205, 1212, 1220, 1240, 1246, 1252, 1260, 1266, 1282, 1291, 1300, 1310, 1316, 1321, 1328, 1334, 1347, 1357, 1374, 1375, 1376, 1380, 1393, 1395, 1403, 1408, 1418, 1438, 1461, 1464, 1476, 1488, 1490, 1495, 1497, 1499, 1507, 1533, 1584, 1697, 2980, 2992, 3008, 3009, 3018, 3022, 3043, 3058, 3060, 3062, 3064, 3066, 3072, 3074, 3076, 3080, 3083, 3129, 3146, 3162, 3165, 3174, 3193, 3273, 3669
Zero-point energy: 255.7 kcal/mol
Entropy at 298.15 K (vibrations below 60 cm^-1 counted as 60): 643.1 J/(mol K)
Rotational constants (GHz): 0.265, 0.160, 0.112

**CS(=O)(=O)[C@@H]1CC[C@@H](/C=C/c2snc3ccncc23)NC1, C14H17N3O2S2**

Harmonic vibrations (cm^-1): 7, 26, 31, 46, 72, 76, 139, 151, 164, 174, 185, 203, 239, 252, 278, 294, 315, 338, 357, 383, 422, 427, 459, 474, 485, 500, 510, 532, 560, 571, 596, 609, 672, 718, 769, 782, 788, 799, 828, 839, 852, 864, 893, 903, 935, 941, 947, 965, 976, 982, 989, 996, 1026, 1034, 1058, 1108, 1127, 1150, 1163, 1178, 1189, 1198, 1206, 1232, 1264, 1266, 1296, 1306, 1325, 1327, 1331, 1340, 1353, 1366, 1373, 1379, 1384, 1394, 1415, 1432, 1461, 1465, 1481, 1484, 1492, 1501, 1514, 1518, 1542, 1639, 1696, 2936, 2987, 3038, 3044, 3063, 3065, 3091, 3097, 3116, 3138, 3151, 3157, 3167, 3179, 3193, 3220, 3525
Zero-point energy: 189.4 kcal/mol
Entropy at 298.15 K (vibrations below 60 cm^-1 counted as 60): 597.3 J/(mol K)
Rotational constants (GHz): 0.898, 0.078, 0.075